**Reaction enthalpies from bond strengths (calculated, gas phase, 298.15 K, bond dissociation enthalpies in kJ/mol, machine-learned potential, ±2 kJ/mol)**

CC(=O)c1cocc1C(N)=O + methane, C -> acetone, CC(C)=O + NC(=O)c1ccoc1: ΔH 37 kJ/mol
  broken: C-C in CC(=O)c1cocc1C(N)=O 450, C-H in methane, C 438
  formed: C-C in acetone, CC(C)=O 352, C-H in NC(=O)c1ccoc1 499

COc1coc(C(C)(C)C)n1 + chlorine, ClCl -> CC(C)(C)c1nc(OCCl)co1 + hydrogen chloride, Cl: ΔH -128 kJ/mol
  broken: C-H in COc1coc(C(C)(C)C)n1 410, Cl-Cl in chlorine, ClCl 242
  formed: C-Cl in CC(C)(C)c1nc(OCCl)co1 349, H-Cl in hydrogen chloride, Cl 431

N=C(CCl)CC(N)=O + chlorine, ClCl -> N=C(Cl)CC(N)=O + dichloromethane, ClCCl: ΔH -70 kJ/mol
  broken: C-C in N=C(CCl)CC(N)=O 362, Cl-Cl in chlorine, ClCl 242
  formed: C-Cl in N=C(Cl)CC(N)=O 344, C-Cl in dichloromethane, ClCCl 330